Tautomers, calculated (isolated molecules, 298.15 K, from a machine-learned potential, ±1.7 kJ/mol):

| tautomer A | tautomer B | ΔH (A to B) (kJ/mol) | ΔG (A to B) (kJ/mol) | B at equilibrium (%) |
| --- | --- | --- | --- | --- |
| CCN=C(O)OCSC | CCNC(=O)OCSC | -84 | -85 | >99 |